Isomers (computed, gas phase, 298.15 K)

**C11H11BrN6O3S (±1.3 kJ/mol)**

{"isomer": "N#Cc1cc(C(=O)N[C@@H]2CN[C@H](S)OC2)nc(/C(Br)=N/O)n1", "delta_h_relative_to_the_lowest_isomer_listed_kj_per_mol": 0}
{"isomer": "N#Cc1cc(C(=O)N[C@@H]2CN[C@@H](S)OC2)nc(/C(Br)=N\\O)n1", "delta_h_relative_to_the_lowest_isomer_listed_kj_per_mol": 14}
{"isomer": "N#Cc1cc(C(=O)N[C@@H]2CN[C@H](S)OC2)nc(/C(Br)=N\\O)n1", "delta_h_relative_to_the_lowest_isomer_listed_kj_per_mol": 14}
{"isomer": "N#Cc1cc(C(=O)N[C@@H]2CN[C@@H](S)OC2)nc(/C(Br)=N/O)n1", "delta_h_relative_to_the_lowest_isomer_listed_kj_per_mol": 3}

**C12H11NO (±3 kJ/mol)**

{"isomer": "Oc1ccncc1Cc1ccccc1", "delta_h_relative_to_the_lowest_isomer_listed_kj_per_mol": 43}
{"isomer": "COc1ccc(C2=C[C@@H]2CC#N)cc1", "delta_h_relative_to_the_lowest_isomer_listed_kj_per_mol": 322}
{"isomer": "N#C[C@@H]1CCC=C1Oc1ccccc1", "delta_h_relative_to_the_lowest_isomer_listed_kj_per_mol": 151}
{"isomer": "CCc1ccc2ccc(C=O)nc2c1", "delta_h_relative_to_the_lowest_isomer_listed_kj_per_mol": 33}
{"isomer": "C=Cc1ccc2ccc(OC)nc2c1", "delta_h_relative_to_the_lowest_isomer_listed_kj_per_mol": 81}
{"isomer": "N#Cc1ccc([C@@H]2C[C@H]2[C@@H]2CO2)cc1", "delta_h_relative_to_the_lowest_isomer_listed_kj_per_mol": 262}
{"isomer": "Cc1ccc(-c2ccnc(O)c2)cc1", "delta_h_relative_to_the_lowest_isomer_listed_kj_per_mol": 0}
{"isomer": "Nc1ccc(-c2cccc(O)c2)cc1", "delta_h_relative_to_the_lowest_isomer_listed_kj_per_mol": 18}

**C6H10O4S (±0.9 kJ/mol)**

{"isomer": "CC(=O)CC(=O)[C@@H](O)[S@](C)=O", "delta_h_relative_to_the_lowest_isomer_listed_kj_per_mol": 0}
{"isomer": "CC(=O)CC(=O)[C@@H](O)[S@@](C)=O", "delta_h_relative_to_the_lowest_isomer_listed_kj_per_mol": 2}